**Tautomers (computed, gas phase, 298.15 K, from a machine-learned potential, ±0.02 eV)**

tautomer A	tautomer B	ΔH (A to B) (eV)	ΔG (A to B) (eV)	B at equilibrium (%)
CS(=O)(=O)c1cc(O)n[nH]1	CS(=O)(=O)C1=NN=C(O)C1	0.659	0.650	<1
CS(=O)(=O)c1cc(O)n[nH]1	CS(=O)(=O)c1cc(O)[nH]n1	0.169	0.158	<1
CS(=O)(=O)c1cc(O)n[nH]1	CS(=O)(=O)C1=NNC(=O)C1	0.103	0.078	5
CS(=O)(=O)c1cc(O)n[nH]1	CS(=O)(=O)c1cc(=O)[nH][nH]1	0.368	0.371	<1